Table of single atoms of C and F, C18F4, computed

Start (Å):
C (-2.75, -1.84, 0.03); C (-1.47, -1.86, 0.01); C (-0.10, -1.85, 0.02); C (1.22, -1.90, -0.07); C (2.67, -1.91, 0.10); C (2.81, -0.86, -0.02); C (2.93, 0.53, 0.06); C (2.87, 1.87, 0.04); C (1.43, 1.85, 0.03); C (0.16, 1.87, 0.01); C (-1.08, 1.82, -0.01); C (-2.51, 1.76, 0.04); C (-2.79, 0.77, -0.04); C (-2.79, -0.54, 0.04); F (-2.92, -1.94, -1.45); F (-2.76, -1.90, -2.78); C (-2.76, 1.81, -1.43); C (-2.77, 1.86, -2.81); F (2.74, -2.03, -1.32); F (2.86, -1.86, -2.76); C (2.82, 1.96, -1.49); C (2.84, 1.82, -2.75)

Relaxed: C18F4
Energy released: 3683 kJ/mol, ±2%